**Deprotonation enthalpies (computed, isolated molecules, 298.15 K, from a machine-learned potential, ±1.8 kJ/mol)**

**CC(=O)N=CCCl**

ion formed,atom,deprotonation enthalpy (kJ/mol)
[CH2-]C(=O)N=CCCl,C,1495.5

**CC(=O)N=CCN**

ion formed,atom,deprotonation enthalpy (kJ/mol)
[CH2-]C(=O)N=CCN,C,1512.4